# Calculated conformers (gas phase, atoms numbered as in the SMILES, hydrogens last, machine-learned potential, ±0.4 kJ/mol)

## CC(=O)ONC(=S)Nc1ccccc1

conformer: shape | relative energy (kJ/mol)
1: C1-C2-O4-N5 -179°; C2-O4-N5-C6 112°; O4-N5-C6-S7 -159°; N5-C6-N8-C9 175°; C6-N8-C9-C10 12° | 0.0
2: C1-C2-O4-N5 171°; C2-O4-N5-C6 97°; O4-N5-C6-S7 126°; N5-C6-N8-C9 178°; C6-N8-C9-C10 -21°; hydrogen bond N8-H···O3 1.93 Å | 2.1
3: C1-C2-O4-N5 -172°; C2-O4-N5-C6 -97°; O4-N5-C6-S7 -125°; N5-C6-N8-C9 -177°; C6-N8-C9-C10 21°; hydrogen bond N8-H···O3 1.93 Å | 2.4
4: C1-C2-O4-N5 -170°; C2-O4-N5-C6 143°; O4-N5-C6-S7 141°; N5-C6-N8-C9 -19°; C6-N8-C9-C10 147° | 3.3
5: C1-C2-O4-N5 -177°; C2-O4-N5-C6 -128°; O4-N5-C6-S7 144°; N5-C6-N8-C9 -20°; C6-N8-C9-C10 -28°; hydrogen bond N5-H···O3 2.01 Å | 6.8

## C[P@@](CC(C)(C)C)[C@@H](F)C(C)(C)c1cnns1

1: C1-P2-C3-C4 -157°; P2-C3-C4-C5 64°; C1-P2-C8-F9 -37°; P2-C8-C10-C11 63°; C8-C10-C13-C14 106° | 0.0
2: C1-P2-C3-C4 -101°; P2-C3-C4-C5 56°; C1-P2-C8-F9 -40°; P2-C8-C10-C11 -178°; C8-C10-C13-C14 -69° | 3.2
3: C1-P2-C3-C4 -96°; P2-C3-C4-C5 176°; C1-P2-C8-F9 40°; P2-C8-C10-C11 179°; C8-C10-C13-C14 -95° | 4.3
4: C1-P2-C3-C4 -94°; P2-C3-C4-C5 -67°; C1-P2-C8-F9 39°; P2-C8-C10-C11 -62°; C8-C10-C13-C14 78° | 6.3
5: C1-P2-C3-C4 -159°; P2-C3-C4-C5 -177°; C1-P2-C8-F9 -30°; P2-C8-C10-C11 -58°; C8-C10-C13-C14 113° | 8.4

## C#CC(CCF)(OC)OC

1: C2-C3-C4-C5 -64°; C3-C4-C5-F6 179°; C2-C3-O7-C8 56°; C2-C3-O9-C10 -180° | 0.0
2: C2-C3-C4-C5 59°; C3-C4-C5-F6 -180°; C2-C3-O7-C8 58°; C2-C3-O9-C10 178° | 0.5
3: C2-C3-C4-C5 -178°; C3-C4-C5-F6 178°; C2-C3-O7-C8 60°; C2-C3-O9-C10 59° | 2.7
4: C2-C3-C4-C5 -66°; C3-C4-C5-F6 173°; C2-C3-O7-C8 -58°; C2-C3-O9-C10 -61° | 3.2
5: C2-C3-C4-C5 -65°; C3-C4-C5-F6 176°; C2-C3-O7-C8 20°; C2-C3-O9-C10 -66° | 7.8

## CCO[C@@H]1CC[C@@H](NC(=O)c2ccccc2)c2ccccc2S1

1: C1-C2-O3-C4 -180°; C2-O3-C4-C5 -166°; C6-C7-N8-C9 -145°; C7-N8-C9-O10 8°; N8-C9-C11-C12 -17° | 0.0
2: C1-C2-O3-C4 180°; C2-O3-C4-C5 -169°; C6-C7-N8-C9 -160°; C7-N8-C9-O10 2°; N8-C9-C11-C12 -22° | 1.1
3: C1-C2-O3-C4 79°; C2-O3-C4-C5 -165°; C6-C7-N8-C9 -145°; C7-N8-C9-O10 12°; N8-C9-C11-C12 26° | 5.6
4: C1-C2-O3-C4 75°; C2-O3-C4-C5 -170°; C6-C7-N8-C9 -155°; C7-N8-C9-O10 -4°; N8-C9-C11-C12 -157° | 7.6
5: C1-C2-O3-C4 -173°; C2-O3-C4-C5 -74°; C6-C7-N8-C9 -162°; C7-N8-C9-O10 3°; N8-C9-C11-C12 157° | 13.2

## CCO[C@@H]1CC[C@H](NC(=O)c2ccccc2)c2ccccc2S1

1: C1-C2-O3-C4 178°; C2-O3-C4-C5 -162°; C6-C7-N8-C9 154°; C7-N8-C9-O10 -5°; N8-C9-C11-C12 151°; hydrogen bond N8-H···O3 2.03 Å | 0.0
2: C1-C2-O3-C4 176°; C2-O3-C4-C5 -167°; C6-C7-N8-C9 95°; C7-N8-C9-O10 6°; N8-C9-C11-C12 156° | 12.9
3: C1-C2-O3-C4 167°; C2-O3-C4-C5 57°; C6-C7-N8-C9 84°; C7-N8-C9-O10 7°; N8-C9-C11-C12 -24° | 17.8
4: C1-C2-O3-C4 180°; C2-O3-C4-C5 -88°; C6-C7-N8-C9 156°; C7-N8-C9-O10 -4°; N8-C9-C11-C12 21° | 23.8
5: C1-C2-O3-C4 81°; C2-O3-C4-C5 -160°; C6-C7-N8-C9 85°; C7-N8-C9-O10 0°; N8-C9-C11-C12 -155° | 25.6

## OCc1nc(Cl)cs1

1: H9-O1-C2-C3 -27°; O1-C2-C3-N4 24°; hydrogen bond O1-H···N4 2.18 Å | 0.0
2: H9-O1-C2-C3 168°; O1-C2-C3-N4 171° | 2.9
3: H9-O1-C2-C3 -62°; O1-C2-C3-N4 -89° | 9.4